Vibrations (calculated, gas phase, harmonic)

**O=C(O)Cc1ccc([SiH3])[nH]1, C6H9NO2Si**

Frequencies (harmonic, cm-1): 32, 53, 72, 100, 133, 205, 271, 333, 366, 456, 528, 584, 624, 632, 650, 666, 685, 727, 781, 796, 864, 906, 935, 950, 960, 976, 982, 1016, 1060, 1157, 1171, 1233, 1255, 1290, 1317, 1392, 1422, 1465, 1477, 1494, 1613, 1804, 2239, 2245, 2268, 3023, 3132, 3239, 3254, 3635, 3761
Zero-point energy: 372.2 kJ/mol
Entropy at 298.15 K (vibrations below 60 cm^-1 counted as 60): 429.5 J/(mol K)
Rotational constants (GHz): 2.483, 0.590, 0.490

**O=C(O)c1ccc(Br)[nH]1, C5H4BrNO2**

Frequencies (harmonic, cm-1): 84, 120, 133, 244, 260, 321, 461, 532, 545, 562, 629, 646, 702, 776, 801, 885, 942, 984, 1057, 1121, 1174, 1258, 1278, 1391, 1436, 1473, 1480, 1598, 1781, 3265, 3278, 3653, 3782
Zero-point energy: 231.2 kJ/mol
Entropy at 298.15 K (vibrations below 60 cm^-1 counted as 60): 381.5 J/(mol K)
Rotational constants (GHz): 3.651, 0.501, 0.440

**O=C(O)c1ccc(C2CCC2)[nH]1, C9H11NO2**

Frequencies (harmonic, cm-1): 31, 78, 83, 120, 164, 185, 247, 366, 385, 425, 515, 550, 574, 574, 636, 694, 694, 724, 778, 789, 808, 865, 885, 917, 938, 950, 981, 995, 1036, 1041, 1060, 1121, 1146, 1205, 1206, 1241, 1254, 1257, 1258, 1276, 1283, 1303, 1356, 1396, 1466, 1477, 1485, 1494, 1518, 1544, 1618, 1773, 3057, 3059, 3072, 3079, 3121, 3124, 3138, 3248, 3269, 3650, 3784
Zero-point energy: 498.6 kJ/mol
Entropy at 298.15 K (vibrations below 60 cm^-1 counted as 60): 429.8 J/(mol K)
Rotational constants (GHz): 2.218, 0.493, 0.431

**O=C(O)c1ccc(F)[nH]1, C5H4FNO2**

Frequencies (harmonic, cm-1): 98, 143, 156, 321, 368, 433, 516, 545, 552, 631, 652, 659, 712, 772, 790, 878, 975, 1022, 1054, 1131, 1211, 1255, 1314, 1393, 1470, 1496, 1559, 1638, 1780, 3270, 3286, 3659, 3786
Zero-point energy: 236.4 kJ/mol
Entropy at 298.15 K (vibrations below 60 cm^-1 counted as 60): 358.3 J/(mol K)
Rotational constants (GHz): 4.228, 1.060, 0.847

**O=Cc1ccc(Br)[nH]1, C5H4BrNO**

Frequencies (harmonic, cm-1): 124, 133, 176, 286, 328, 357, 514, 564, 627, 657, 769, 790, 874, 945, 1006, 1012, 1056, 1144, 1255, 1313, 1380, 1451, 1454, 1477, 1592, 1720, 2977, 3253, 3277, 3649
Zero-point energy: 216.3 kJ/mol
Entropy at 298.15 K (vibrations below 60 cm^-1 counted as 60): 361.5 J/(mol K)
Rotational constants (GHz): 3.809, 0.688, 0.582

**O=Cc1ccc(CC(=O)O)[nH]1, C7H7NO3**

Frequencies (harmonic, cm-1): 35, 49, 102, 141, 182, 230, 330, 342, 372, 506, 520, 629, 633, 639, 675, 702, 745, 790, 807, 871, 905, 960, 1008, 1012, 1022, 1059, 1157, 1196, 1232, 1268, 1298, 1342, 1387, 1417, 1461, 1470, 1484, 1538, 1610, 1722, 1812, 2964, 3028, 3129, 3245, 3259, 3619, 3763
Zero-point energy: 356.9 kJ/mol
Entropy at 298.15 K (vibrations below 60 cm^-1 counted as 60): 414.6 J/(mol K)
Rotational constants (GHz): 2.152, 0.674, 0.522